**Bonds broken and formed (computed, isolated molecules, 298.15 K, bond dissociation enthalpies in kJ/mol, ±2 kJ/mol)**

CP(C)C(=O)C[Si](C)(C)C + [H][H] (hydrogen) → CPC + C[Si](C)(C)CC=O: ΔH -3 kJ/mol
  broken: P-C in CP(C)C(=O)C[Si](C)(C)C 267, H-H in [H][H] (hydrogen) 435
  formed: P-H in CPC 335, C-H in C[Si](C)(C)CC=O 370

CP(C)C(=O)Cc1ccc(Cl)cc1 + CCl (chloromethane) → C (methane) + CP(C)C(=O)Cc1ccc(Cl)cc1Cl: ΔH -20 kJ/mol
  broken: H-C in CP(C)C(=O)Cc1ccc(Cl)cc1 472, C-Cl in CCl (chloromethane) 350
  formed: H-C in C (methane) 438, C-Cl in CP(C)C(=O)Cc1ccc(Cl)cc1Cl 404

CP(C)CC(=O)Cl + CCl (chloromethane) → C (methane) + CP(C)C(Cl)C(=O)Cl: ΔH 6 kJ/mol
  broken: H-C in CP(C)CC(=O)Cl 373, C-Cl in CCl (chloromethane) 350
  formed: H-C in C (methane) 438, C-Cl in CP(C)C(Cl)C(=O)Cl 279